Calculated heats of reaction (gas phase, 298.15 K, from a machine-learned potential, ±0.03 eV):

reaction: type; heat of reaction (eV); ΔG (eV)
- NC1CC1C=C[N+](=O)[O-] + Br (hydrogen bromide) ⇌ NC1CC1CC(Br)[N+](=O)[O-]: addition of hydrogen bromide to the C=C bond; -0.533; -0.049